**Conformers, calculated (isolated molecules, atoms numbered as in the SMILES, hydrogens last, from a machine-learned potential, ±0.004 eV)**

C#C[C@H]1N[C@@H]1CN:

conformer: shape | ΔE (eV)
1: N4-C5-C6-N7 -39°; C5-C6-N7-H14 59° | 0.000
2: N4-C5-C6-N7 77°; C5-C6-N7-H14 -65° | 0.013
3: N4-C5-C6-N7 74°; C5-C6-N7-H14 -54° | 0.022
4: N4-C5-C6-N7 -160°; C5-C6-N7-H14 -176° | 0.049
5: N4-C5-C6-N7 -155°; C5-C6-N7-H14 56° | 0.051

C#C[C@H]1N[C@@H]1COC:

1: N4-C5-C6-O7 -157°; C5-C6-O7-C8 -179° | 0.000
2: N4-C5-C6-O7 91°; C5-C6-O7-C8 -72° | 0.008
3: N4-C5-C6-O7 -37°; C5-C6-O7-C8 -180° | 0.008
4: N4-C5-C6-O7 -165°; C5-C6-O7-C8 69° | 0.010
5: N4-C5-C6-O7 89°; C5-C6-O7-C8 -177° | 0.012

C#C[C@H]1N[C@H]1N(C)C:

conformer: shape; ΔE (eV)
1: N4-C5-N6-C7 -83°; 0.000
2: N4-C5-N6-C7 -78°; 0.065
3: N4-C5-N6-C7 151°; 0.139
4: N4-C5-N6-C7 28°; 0.179
5: N4-C5-N6-C7 -101°; 0.227

C#C[C@H]1N[C@@H]1N(C)C:

1: N4-C5-N6-C7 -160°; 0.000
2: N4-C5-N6-C7 82°; 0.028
3: N4-C5-N6-C7 77°; 0.049
4: N4-C5-N6-C7 -52°; 0.179